Calculated effects of one substituent (isolated molecules, 298.15 K, ±0.5 kcal/mol)

**Bond dissociation enthalpy**

substituent: molecule; product; bond dissociation enthalpy (kcal/mol)
dihydroxyboryl: N#CCC1C=C1B(O)O; N#CCC1[C]=C1B(O)O + [H]; 107.8
methyl: CC1=CC1CC#N; CC1=[C]C1CC#N + [H]; 108.4
2-hydroxyethyl: N#CCC1C=C1CCO; N#CCC1[C]=C1CCO + [H]; 108.8
H: N#CCC1C=C1; N#CCC1[C]=C1 + [H]; 109.4
propargyl: C#CCC1=CC1CC#N; C#CCC1=[C]C1CC#N + [H]; 109.5
cyclopropyl: N#CCC1C=C1C1CC1; N#CCC1[C]=C1C1CC1 + [H]; 109.6
phenyl: N#CCC1C=C1c1ccccc1; N#CCC1[C]=C1c1ccccc1 + [H]; 109.6
4-methoxyphenyl: COc1ccc(C2=CC2CC#N)cc1; COc1ccc(C2=[C]C2CC#N)cc1 + [H]; 109.7
difluoromethyl: N#CCC1C=C1C(F)F; N#CCC1[C]=C1C(F)F + [H]; 110.9
nitro: N#CCC1C=C1[N+](=O)[O-]; N#CCC1[C]=C1[N+](=O)[O-] + [H]; 113.8

aminomethyl: N#CCC(O)CCN; N#C[CH]C(O)CCN + [H]; 93.6
amino: N#CCC(O)CN; N#C[CH]C(O)CN + [H]; 94.0
dimethylamino: CN(C)CC(O)CC#N; CN(C)CC(O)[CH]C#N + [H]; 94.3
acetyl: CC(=O)CC(O)CC#N; CC(=O)CC(O)[CH]C#N + [H]; 94.3
cyclopropyl: N#CCC(O)CC1CC1; N#C[CH]C(O)CC1CC1 + [H]; 94.3
methylthio: CSCC(O)CC#N; CSCC(O)[CH]C#N + [H]; 94.4
phenyl: N#CCC(O)Cc1ccccc1; N#C[CH]C(O)Cc1ccccc1 + [H]; 94.5
formyl: N#CCC(O)CC=O; N#C[CH]C(O)CC=O + [H]; 94.5
methoxy: COCC(O)CC#N; COCC(O)[CH]C#N + [H]; 94.6
ethynyl: C#CCC(O)CC#N; C#CCC(O)[CH]C#N + [H]; 94.6
bromo: N#CCC(O)CBr; N#C[CH]C(O)CBr + [H]; 94.7
carboxy: N#CCC(O)CC(=O)O; N#C[CH]C(O)CC(=O)O + [H]; 94.7
peroxycarboxy: N#CCC(O)CC(=O)OO; N#C[CH]C(O)CC(=O)OO + [H]; 94.8
ethyl: CCCC(O)CC#N; CCCC(O)[CH]C#N + [H]; 95.1
methylsulfonyl: CS(=O)(=O)CC(O)CC#N; CS(=O)(=O)CC(O)[CH]C#N + [H]; 95.2
H: CC(O)CC#N; CC(O)[CH]C#N + [H]; 95.2
acetamido: CC(=O)NCC(O)CC#N; CC(=O)NCC(O)[CH]C#N + [H]; 95.4
methyl: CCC(O)CC#N; CCC(O)[CH]C#N + [H]; 95.8
phosphonooxy: N#CCC(O)COP(=O)(O)O; N#C[CH]C(O)COP(=O)(O)O + [H]; 95.9
cyano: N#CCC(O)CC#N; N#C[CH]C(O)CC#N + [H]; 96.0

**Deprotonation enthalpy**

substituent: molecule; product; deprotonation enthalpy (kcal/mol)
methylsulfonyl: C=CCNC(=O)NS(C)(=O)=O; C=CC[N-]C(=O)NS(C)(=O)=O; 343.5
4-fluorophenyl: C=CCNC(=O)Nc1ccc(F)cc1; C=CC[N-]C(=O)Nc1ccc(F)cc1; 346.9
fluoromethyl: C=CCNC(=O)NCF; C=CC[N-]C(=O)NCF; 351.9
oxiranyl: C=CCNC(=O)NC1CO1; C=CC[N-]C(=O)NC1CO1; 354.3
benzyl: C=CCNC(=O)NCc1ccccc1; C=CC[N-]C(=O)NCc1ccccc1; 355.1
H: C=CCNC(N)=O; C=CC[N-]C(N)=O; 358.8
ethyl: C=CCNC(=O)NCC; C=CC[N-]C(=O)NCC; 358.9